**Calculated bonds broken and formed (gas phase, 298.15 K, bond dissociation enthalpies in kJ/mol, ±2 kJ/mol)**

C#CC(O)CC(=O)O + hydrogen chloride (Cl) -> chloroacetylene (C#CCl) + O=C(O)CCO; broken C-C in C#CC(O)CC(=O)O 493.5, Cl-H in hydrogen chloride (Cl) 431.1; formed C-Cl in chloroacetylene (C#CCl) 458.6, C-H in O=C(O)CCO 397.9; ΔH 924.6 - 856.5 = 68.1 kJ/mol